Distorted molecules: calculated positions (Å) and forces (eV/Å, ±0.009); atoms in the order of the SMILES, hydrogens last

# C[Si](C)(C)[C@H]1C[C@@H]1O

Energy above the relaxed shape: 4.118 eV

Positions:
C1 -1.045 2.038 -0.503
Si2 -0.300 0.723 0.378
C3 1.495 1.217 0.817
C4 -1.218 0.330 1.866
C5 -0.227 -0.748 -0.803
C6 0.970 -1.156 -1.800
C7 0.613 -1.936 -0.585
O8 0.408 -3.319 -1.034
H9 -0.486 2.306 -1.413
H10 -1.254 2.976 0.086
H11 -2.150 1.883 -1.008
H12 1.843 0.261 1.468
H13 1.475 1.999 1.453
H14 2.025 1.361 -0.007
H15 -2.457 -0.136 1.591
H16 -0.815 -0.680 2.338
H17 -1.350 0.988 2.589
H18 -1.183 -1.130 -1.144
H19 0.753 -1.382 -2.884
H20 1.713 -0.328 -1.762
H21 1.382 -1.964 0.121
H22 -0.244 -3.712 -0.063

Forces:
C1 -4.269 3.093 -2.782
Si2 2.218 -1.464 -0.539
C3 -3.007 -5.769 2.997
C4 -3.176 -7.490 -1.804
C5 -0.773 -1.126 -0.452
C6 -0.541 3.211 -0.515
C7 2.364 -1.946 -2.645
O8 -4.252 -0.314 5.676
H9 0.179 0.125 0.438
H10 0.618 -0.817 -0.450
H11 2.481 -0.243 1.428
H12 -0.277 2.157 -1.627
H13 0.174 2.742 1.999
H14 2.623 0.541 -3.314
H15 3.596 1.650 0.529
H16 -0.489 2.068 -0.737
H17 -0.482 3.148 3.246
H18 -0.302 0.446 -0.324
H19 -0.186 -0.397 1.738
H20 -0.108 -1.138 0.231
H21 0.786 0.288 1.435
H22 2.822 1.233 -4.529

Bond to hydrogen, length, relaxed length, force on H away from its neighbour:
C1–H9 1.101 1.092 -0.241
C1–H10 1.127 1.091 -1.030
C1–H11 1.225 1.091 -2.796
C3–H12 1.208 1.091 -2.664
C3–H13 1.008 1.091 3.384
C3–H14 0.990 1.090 4.240
C4–H15 1.352 1.091 -3.972
C4–H16 1.185 1.090 -2.222
C4–H17 0.986 1.092 4.543
C5–H18 1.085 1.085 0.211
C6–H19 1.128 1.079 -1.554
C6–H20 1.113 1.081 -0.911
C7–H21 1.044 1.084 1.541
O8–H22 1.234 0.959 -5.448

# COC(CCl)(OC)SC

Energy above the relaxed shape: 9.657 eV

Positions:
C1 2.122 -0.149 1.314
O2 1.706 0.584 0.375
C3 0.109 0.244 -0.018
C4 0.426 -1.261 -0.761
Cl5 1.893 -1.415 -2.094
O6 -0.658 -0.362 0.708
C7 -1.240 0.767 1.581
S8 -0.345 1.395 -1.551
C9 -1.826 0.683 -2.074
H10 2.655 -0.925 1.077
H11 2.770 0.560 2.078
H12 1.326 -0.751 1.886
H13 0.790 -1.944 -0.256
H14 -0.333 -1.670 -1.252
H15 -0.245 1.278 2.268
H16 -1.582 1.727 0.907
H17 -1.883 0.527 2.043
H18 -1.430 -0.336 -2.489
H19 -2.415 0.229 -1.369
H20 -2.207 1.487 -2.608

Forces:
C1 -0.355 1.005 8.620
O2 -5.900 4.161 -5.087
C3 8.732 -2.682 -10.014
C4 2.167 8.147 -5.451
Cl5 -1.620 0.584 1.103
O6 -6.305 2.437 7.701
C7 17.117 9.332 -10.306
S8 2.389 0.946 3.653
C9 2.752 -4.056 -0.794
H10 3.949 -4.143 -2.058
H11 -1.510 -1.960 -1.220
H12 0.408 1.394 0.022
H13 3.388 -5.762 6.160
H14 -3.548 -0.981 -2.255
H15 -3.091 -1.902 -1.954
H16 0.963 -2.732 1.190
H17 -14.944 -6.446 11.131
H18 -1.245 2.019 -1.070
H19 -1.957 0.169 2.313
H20 -1.390 0.474 -1.685

Bond to hydrogen, length, relaxed length, force on H away from its neighbour:
C1–H10 0.971 1.090 5.982
C1–H11 1.227 1.084 -2.689
C1–H12 1.150 1.091 -1.001
C4–H13 0.924 1.086 8.959
C4–H14 0.992 1.085 4.234
C7–H15 1.313 1.088 -4.106
C7–H16 1.222 1.090 -3.073
C7–H17 0.827 1.085 19.700
C9–H18 1.169 1.087 -1.801
C9–H19 1.025 1.088 2.641
C9–H20 1.038 1.087 1.745